Calculated acidities (gas phase, 298.15 K, machine-learned potential, ±0.5 kcal/mol):

**CC(N)C(=O)NCF**

ion formed: atom; deprotonation enthalpy (kcal/mol)
CC(N)C(=O)[N-]CF: N; 350.8
C[C-](N)C(=O)NCF: C; 369.8

**O=Cc1ccc2c(CO)c[nH]c2c1**

O=Cc1ccc2c(CO)c[n-]c2c1: N; 334.1
O=Cc1ccc2c(C[O-])c[nH]c2c1: O; 366.2

**Cc1nnn[nH]1**

Cc1nnn[n-]1: N; 332.6

**O=C(O)CCC(C(=O)O)c1ccco1**

O=C(O)CCC(C(=O)[O-])c1ccco1: O; 335.9
O=C([O-])CCC(C(=O)O)c1ccco1: O; 340.2
O=C(O)CC[C-](C(=O)O)c1ccco1: C; 347.2
O=C(O)[CH-]CC(C(=O)O)c1ccco1: C; 361.5

**CC(=O)CCC(C)CN**

CC(=O)[CH-]CC(C)CN: C; 358.0
[CH2-]C(=O)CCC(C)CN: C; 361.3

**CC(=O)C(=O)Cc1ccncc1**

CC(=O)C(=O)[CH-]c1ccncc1: C; 331.4
[CH2-]C(=O)C(=O)Cc1ccncc1: C; 347.1

**CS(=O)(=O)c1cc(C(=O)O)[nH]n1**

CS(=O)(=O)c1cc(C(=O)[O-])[nH]n1: O; 322.3
CS(=O)(=O)c1cc(C(=O)O)[n-]n1: N; 326.0
[CH2-]S(=O)(=O)c1cc(C(=O)O)[nH]n1: C; 360.9

**CS(=O)(=O)C(O)CC(F)(F)F**

CS(=O)(=O)C([O-])CC(F)(F)F: O; 339.1
[CH2-]S(=O)(=O)C(O)CC(F)(F)F: C; 352.7
CS(=O)(=O)[C-](O)CC(F)(F)F: C; 360.2

**C#Cc1nc(F)co1**

[C-]#Cc1nc(F)co1: C; 357.7